# Calculated bond lengths and angles (gas phase, atoms numbered as in the SMILES, hydrogens last)

## O=C(O)/C=C/C(=O)CC1CCC1

bond	length (Å)
O1=C2	1.204
C2-O3	1.347
C2-C4	1.480
C4=C5	1.334
C5-C6	1.494
C6=O7	1.213
C6-C8	1.508
C8-C9	1.508
C9-C10	1.545
C10-C11	1.545
C11-C12	1.544
C12-C9	1.545

angle	value (degrees)
O1-C2-O3	123.1
O1-C2-C4	125.7
O3-C2-C4	111.3
C2-C4-C5	120.3
C4-C5-C6	121.2
C5-C6-O7	121.3
C5-C6-C8	115.9
O7-C6-C8	122.7
C6-C8-C9	113.7
C8-C9-C10	119.0
C8-C9-C12	118.4
C10-C9-C12	88.1
C9-C10-C11	88.1
C10-C11-C12	88.1

## O=C(O)/C=C\C(=O)CC1CCC1

bond	length (Å)
O1=C2	1.206
C2-O3	1.324
C2-C4	1.502
C4=C5	1.344
C5-C6	1.484
C6=O7	1.222
C6-C8	1.505
C8-C9	1.508
C9-C10	1.545
C10-C11	1.544
C11-C12	1.545
C12-C9	1.544

angle	value (degrees)
O1-C2-O3	122.0
O1-C2-C4	117.9
O3-C2-C4	120.1
C2-C4-C5	133.2
C4-C5-C6	130.0
C5-C6-O7	123.7
C5-C6-C8	115.4
O7-C6-C8	121.0
C6-C8-C9	113.9
C8-C9-C10	119.0
C8-C9-C12	118.1
C10-C9-C12	88.2
C9-C10-C11	88.1
C10-C11-C12	88.2

## C=C[C@H]1CC[C@H](CC)C1

bond	length (Å)
C1=C2	1.332
C2-C3	1.493
C3-C4	1.542
C4-C5	1.523
C5-C6	1.527
C6-C7	1.520
C7-C8	1.523
C6-C9	1.539
C9-C3	1.555

angle	value (degrees)
C1-C2-C3	125.1
C2-C3-C4	112.8
C2-C3-C9	113.1
C4-C3-C9	104.5
C3-C4-C5	104.1
C4-C5-C6	102.8
C5-C6-C7	114.7
C5-C6-C9	103.3
C7-C6-C9	114.2
C6-C7-C8	112.9
C6-C9-C3	106.7

## O/N=C(\COC(F)(F)F)C1CCC1

bond	length (Å)
O1-N2	1.410
N2=C3	1.277
C3-C4	1.501
C4-O5	1.434
O5-C6	1.337
C6-F7	1.338
C6-F8	1.338
C6-F9	1.320
C3-C10	1.489
C10-C11	1.541
C11-C12	1.544
C12-C13	1.544
C13-C10	1.553

angle	value (degrees)
O1-N2-C3	110.3
N2-C3-C4	120.6
N2-C3-C10	118.6
C4-C3-C10	120.8
C3-C4-O5	107.9
C4-O5-C6	114.7
O5-C6-F7	112.6
O5-C6-F8	112.6
O5-C6-F9	108.3
F7-C6-F8	106.6
F7-C6-F9	108.3
F8-C6-F9	108.3
C3-C10-C11	119.5
C3-C10-C13	118.6

## COC(=O)CN(C)C(=O)CS(C)(=O)=O

bond	length (Å)
C1-O2	1.435
O2-C3	1.330
C3=O4	1.204
C3-C5	1.519
C5-N6	1.440
N6-C7	1.456
N6-C8	1.360
C8=O9	1.220
C8-C10	1.521
C10-S11	1.792
S11-C12	1.760
S11=O13	1.432
S11=O14	1.438

angle	value (degrees)
C1-O2-C3	114.5
O2-C3-O4	125.1
O2-C3-C5	110.3
O4-C3-C5	124.6
C3-C5-N6	112.1
C5-N6-C7	116.4
C5-N6-C8	123.6
C7-N6-C8	116.5
N6-C8-O9	122.3
N6-C8-C10	119.2
O9-C8-C10	118.4
C8-C10-S11	115.7
C10-S11-C12	104.3
C10-S11-O13	106.7

## CC[C@]1(OC(F)(F)F)Oc2c(F)nnnc2[C@H](S(N)(=O)=O)O1

bond	length (Å)
C1-C2	1.520
C2-C3	1.508
C3-O4	1.435
O4-C5	1.354
C5-F6	1.319
C5-F7	1.333
C5-F8	1.328
C3-O9	1.417
O9-C10	1.345
C10:C11	1.388
C11-F12	1.313
C11:N13	1.308
N13:N14	1.329
N14:N15	1.310
N15:C16	1.339
C16-C17	1.498
C17-S18	1.823
S18-N19	1.615
S18=O20	1.421
S18=O21	1.421
C17-O22	1.418
O22-C3	1.374
C16:C10	1.377

angle	value (degrees)
C1-C2-C3	112.7
C2-C3-O4	114.7
C2-C3-O9	107.9
C2-C3-O22	108.6
O4-C3-O9	108.9
O4-C3-O22	104.7
O9-C3-O22	112.2
C3-O4-C5	121.2
O4-C5-F6	107.2
O4-C5-F7	112.2
O4-C5-F8	113.2
F6-C5-F7	108.0
F6-C5-F8	108.7
F7-C5-F8	107.5